**Calculated conformers (isolated molecules, atoms numbered as in the SMILES, hydrogens last, from a machine-learned potential, ±0.4 kJ/mol)**

Cc1ccc(CCn2cc3c(n2)[C@@H](N(C)[C@@H](N)C(C)C)CS3)nc1

conformer: shape | relative energy (kJ/mol)
1: C4-C5-C6-C7 -110°; C5-C6-C7-N8 61°; C6-C7-N8-C9 71°; C11-C13-N14-C15 47°; C13-N14-C16-N17 75°; hydrogen bond N17-H···N12 2.20 Å | 0.00
2: C4-C5-C6-C7 -44°; C5-C6-C7-N8 -51°; C6-C7-N8-C9 121°; C11-C13-N14-C15 43°; C13-N14-C16-N17 72°; hydrogen bond N17-H···N12 2.21 Å | 9.90
3: C4-C5-C6-C7 111°; C5-C6-C7-N8 179°; C6-C7-N8-C9 91°; C11-C13-N14-C15 46°; C13-N14-C16-N17 76°; hydrogen bond N17-H···N12 2.21 Å | 15.03
4: C4-C5-C6-C7 114°; C5-C6-C7-N8 178°; C6-C7-N8-C9 -99°; C11-C13-N14-C15 -172°; C13-N14-C16-N17 79° | 18.11
5: C4-C5-C6-C7 130°; C5-C6-C7-N8 -57°; C6-C7-N8-C9 111°; C11-C13-N14-C15 -174°; C13-N14-C16-N17 -69° | 30.06

Cc1ccc(CCn2cc3c(n2)[C@@H](N(C)[C@H](N)C(C)C)CS3)nc1

1: C4-C5-C6-C7 112°; C5-C6-C7-N8 -53°; C6-C7-N8-C9 111°; C11-C13-N14-C15 -172°; C13-N14-C16-N17 -146° | 0.00
2: C4-C5-C6-C7 111°; C5-C6-C7-N8 -54°; C6-C7-N8-C9 97°; C11-C13-N14-C15 38°; C13-N14-C16-N17 35° | 1.85
3: C4-C5-C6-C7 72°; C5-C6-C7-N8 53°; C6-C7-N8-C9 68°; C11-C13-N14-C15 58°; C13-N14-C16-N17 -30°; hydrogen bond N17-H···N12 2.28 Å | 4.99
4: C4-C5-C6-C7 -116°; C5-C6-C7-N8 -179°; C6-C7-N8-C9 100°; C11-C13-N14-C15 -80°; C13-N14-C16-N17 -90° | 5.90
5: C4-C5-C6-C7 114°; C5-C6-C7-N8 178°; C6-C7-N8-C9 -101°; C11-C13-N14-C15 -164°; C13-N14-C16-N17 -62° | 5.92

Cc1ccc(CN)cc1[N+](=O)[O-]

1: C4-C5-C6-N7 -153°; C5-C6-N7-H20 69°; C8-C9-N10-O11 -32° | 0.00
2: C4-C5-C6-N7 -91°; C5-C6-N7-H20 -59°; C8-C9-N10-O11 150° | 1.23

Cc1ccc(CNc2ccc3n[nH]cc3c2)c(N)c1C

1: C4-C5-C6-N7 133°; C5-C6-N7-C8 -75°; C6-N7-C8-C9 -166°; C5-C17-N18-H34 161° | 0.00
2: C4-C5-C6-N7 -132°; C5-C6-N7-C8 77°; C6-N7-C8-C9 162°; C5-C17-N18-H34 -161° | 0.01
3: C4-C5-C6-N7 118°; C5-C6-N7-C8 -172°; C6-N7-C8-C9 -38°; C5-C17-N18-H34 33° | 3.29
4: C4-C5-C6-N7 110°; C5-C6-N7-C8 137°; C6-N7-C8-C9 -158°; C5-C17-N18-H34 28° | 6.30
5: C4-C5-C6-N7 9°; C5-C6-N7-C8 83°; C6-N7-C8-C9 164°; C5-C17-N18-H34 -159° | 9.11

Cc1ccc(CNc2ccccn2)c(C(=O)NC2CCCC2)c1

1: C4-C5-C6-N7 130°; C5-C6-N7-C8 -56°; C6-N7-C8-C9 -21°; C5-C14-C15-O16 -44°; C14-C15-N17-C18 180° | 0.00
2: C4-C5-C6-N7 98°; C5-C6-N7-C8 -180°; C6-N7-C8-C9 -20°; C5-C14-C15-O16 -144°; C14-C15-N17-C18 178° | 1.72
3: C4-C5-C6-N7 -138°; C5-C6-N7-C8 59°; C6-N7-C8-C9 -165°; C5-C14-C15-O16 54°; C14-C15-N17-C18 176°; hydrogen bond N7-H···O16 2.25 Å | 1.91
4: C4-C5-C6-N7 -134°; C5-C6-N7-C8 64°; C6-N7-C8-C9 10°; C5-C14-C15-O16 54°; C14-C15-N17-C18 20° | 12.09
5: C4-C5-C6-N7 113°; C5-C6-N7-C8 -46°; C6-N7-C8-C9 -47°; C5-C14-C15-O16 -103°; C14-C15-N17-C18 175° | 14.11

Cc1ccc(CO)c(C(F)F)c1CO

1: C4-C5-C6-O7 114°; C5-C6-O7-H22 -53°; C5-C8-C9-F10 129°; C8-C12-C13-O14 97°; C12-C13-O14-H26 -70° | 0.00
2: C4-C5-C6-O7 111°; C5-C6-O7-H22 -177°; C5-C8-C9-F10 129°; C8-C12-C13-O14 98°; C12-C13-O14-H26 -68° | 5.20
3: C4-C5-C6-O7 87°; C5-C6-O7-H22 70°; C5-C8-C9-F10 50°; C8-C12-C13-O14 68°; C12-C13-O14-H26 50° | 6.76
4: C4-C5-C6-O7 -4°; C5-C6-O7-H22 -180°; C5-C8-C9-F10 128°; C8-C12-C13-O14 98°; C12-C13-O14-H26 -68° | 10.13